# Calculated isomers of C17H31NO4S2 (gas phase, 298.15 K, machine-learned potential, ±0.015 eV)

| isomer | relative enthalpy (eV) |
| --- | --- |
| O=S(=O)(CCO[C@@H]1CCN[C@@H](CCO)C1)[C@@H]1C[C@@H]2CC[C@H]2CCS1 | 0.152 |
| O=S(=O)(CCO[C@@H]1CCN[C@@H](CCO)C1)[C@H]1C[C@@H]2CC[C@H]2CCS1 | 0.197 |
| O=S(=O)(CCO[C@@H]1CCN[C@@H](CCO)C1)[C@@H]1C[C@H]2CC[C@@H]2CCS1 | 0.000 |
| O=S(=O)(CCO[C@@H]1CCN[C@@H](CCO)C1)[C@H]1C[C@@H]2CC[C@@H]2CCS1 | 0.305 |